A relaxed molecule: calculated positions (Å); atoms in the order of the SMILES, hydrogens last

CC(=O)N/C=C/CCC(=O)O

atom	x (Å)	y (Å)	z (Å)
C1	-2.226	-2.621	-2.596
C2	-1.421	-2.475	-1.330
O3	-0.978	-3.431	-0.724
N4	-1.203	-1.184	-0.924
C5	-0.454	-0.870	0.210
C6	-0.226	0.377	0.626
C7	0.585	0.685	1.846
C8	1.891	1.405	1.528
C9	1.679	2.780	0.961
O10	0.626	3.358	0.879
O11	2.841	3.332	0.551
H12	-2.926	-3.441	-2.467
H13	-2.768	-1.716	-2.863
H14	-1.550	-2.880	-3.409
H15	-1.600	-0.435	-1.462
H16	-0.078	-1.742	0.724
H17	-0.631	1.219	0.075
H18	0.003	1.307	2.528
H19	0.819	-0.243	2.368
H20	2.496	0.836	0.822
H21	2.498	1.527	2.428
H22	2.620	4.214	0.225